**Heats of reaction, computed (isolated molecules, 298.15 K, ±0.03 eV)**

reaction: type | heat of reaction (eV)
CCC(=O)OP(=O)(O)O + methane, C = ethane, CC + acetyl phosphate, CC(=O)OP(=O)(O)O: exchange of groups with methane | 0.131
CCC(=O)OP(=O)(O)O + chlorine, ClCl = O=C(CCCl)OP(=O)(O)O + hydrogen chloride, Cl: chlorination of a saturated carbon | -1.151
CCC(=O)OP(=O)(O)O + water, O = propionic acid, CCC(=O)O + phosphoric acid, O=P(O)(O)O: hydrolysis of the phosphate | -0.157
CCC(=O)OP(=O)(O)O + methane, C = propane, CCC + O=COP(=O)(O)O: exchange of groups with methane | 0.516
CCC(=O)OP(=O)(O)O + chlorine, ClCl = CC(Cl)C(=O)OP(=O)(O)O + hydrogen chloride, Cl: chlorination of a saturated carbon | -1.081
CN(C)CC(=O)OP(=O)(O)O + chlorine, ClCl = CN(CCl)CC(=O)OP(=O)(O)O + hydrogen chloride, Cl: chlorination of a saturated carbon | -1.312
CN(C)CC(=O)OP(=O)(O)O + methane, C = acetyl phosphate, CC(=O)OP(=O)(O)O + trimethylamine, CN(C)C: exchange of groups with methane | 0.203
CN(C)CC(=O)OP(=O)(O)O + water, O = CN(C)CC(=O)O + phosphoric acid, O=P(O)(O)O: hydrolysis of the phosphate | -0.075
CN(C)CC(=O)OP(=O)(O)O + methane, C = CCN(C)C + O=COP(=O)(O)O: exchange of groups with methane | 0.552
CN(C)CC(=O)OP(=O)(O)O + chlorine, ClCl = CN(C)C(Cl)C(=O)OP(=O)(O)O + hydrogen chloride, Cl: chlorination of a saturated carbon | -1.143
COC(=O)CC(=O)OP(=O)(O)O + chlorine, ClCl = COC(=O)C(Cl)C(=O)OP(=O)(O)O + hydrogen chloride, Cl: chlorination of a saturated carbon | -0.898
COC(=O)CC(=O)OP(=O)(O)O + water, O = COC(=O)CC(=O)O + phosphoric acid, O=P(O)(O)O: hydrolysis of the phosphate | -0.132
COC(=O)CC(=O)OP(=O)(O)O + chlorine, ClCl = O=C(CC(=O)OP(=O)(O)O)OCCl + hydrogen chloride, Cl: chlorination of a saturated carbon | -1.117
COC(=O)CC(=O)OP(=O)(O)O + methane, C = CCC(=O)OC + O=COP(=O)(O)O: exchange of groups with methane | 0.382
COC(=O)CC(=O)OP(=O)(O)O + methane, C = acetyl phosphate, CC(=O)OP(=O)(O)O + methyl acetate, COC(C)=O: exchange of groups with methane | 0.002
COC(=O)CC(=O)OP(=O)(O)O + water, O = methanol, CO + O=C(O)CC(=O)OP(=O)(O)O: hydrolysis of the C(=O)-O bond | 0.259
CP(C)CC(=O)OP(=O)(O)O + chlorine, ClCl = CP(CCl)CC(=O)OP(=O)(O)O + hydrogen chloride, Cl: chlorination of a saturated carbon | -1.066
CP(C)CC(=O)OP(=O)(O)O + methane, C = acetyl phosphate, CC(=O)OP(=O)(O)O + CP(C)C: exchange of groups with methane | 0.175
CP(C)CC(=O)OP(=O)(O)O + water, O = CP(C)CC(=O)O + phosphoric acid, O=P(O)(O)O: hydrolysis of the phosphate | -0.095
CP(C)CC(=O)OP(=O)(O)O + chlorine, ClCl = CP(C)C(Cl)C(=O)OP(=O)(O)O + hydrogen chloride, Cl: chlorination of a saturated carbon | -0.937
CP(C)CC(=O)OP(=O)(O)O + methane, C = CCP(C)C + O=COP(=O)(O)O: exchange of groups with methane | 0.615
CS(=O)CC(=O)OP(=O)(O)O + chlorine, ClCl = O=C(CS(=O)CCl)OP(=O)(O)O + hydrogen chloride, Cl: chlorination of a saturated carbon | -0.996
CS(=O)CC(=O)OP(=O)(O)O + methane, C = acetyl phosphate, CC(=O)OP(=O)(O)O + dimethyl sulfoxide, CS(C)=O: exchange of groups with methane | 0.155
CS(=O)CC(=O)OP(=O)(O)O + chlorine, ClCl = CS(=O)C(Cl)C(=O)OP(=O)(O)O + hydrogen chloride, Cl: chlorination of a saturated carbon | -0.929
CS(=O)CC(=O)OP(=O)(O)O + water, O = CS(=O)CC(=O)O + phosphoric acid, O=P(O)(O)O: hydrolysis of the phosphate | -0.107
CS(=O)CC(=O)OP(=O)(O)O + methane, C = CCS(C)=O + O=COP(=O)(O)O: exchange of groups with methane | 0.503
CSCC(=O)OP(=O)(O)O + chlorine, ClCl = O=C(CSCCl)OP(=O)(O)O + hydrogen chloride, Cl: chlorination of a saturated carbon | -1.154
CSCC(=O)OP(=O)(O)O + methane, C = acetyl phosphate, CC(=O)OP(=O)(O)O + dimethyl sulfide, CSC: exchange of groups with methane | 0.065
CSCC(=O)OP(=O)(O)O + water, O = CSCC(=O)O + phosphoric acid, O=P(O)(O)O: hydrolysis of the phosphate | -0.155
CSCC(=O)OP(=O)(O)O + hydrogen peroxide, OO = CS(=O)CC(=O)OP(=O)(O)O + water, O: oxidation of the sulfur atom with hydrogen peroxide | -2.374
CSCC(=O)OP(=O)(O)O + chlorine, ClCl = CSC(Cl)C(=O)OP(=O)(O)O + hydrogen chloride, Cl: chlorination of a saturated carbon | -1.070
CSCC(=O)OP(=O)(O)O + methane, C = CCSC + O=COP(=O)(O)O: exchange of groups with methane | 0.431